Bond strengths (computed, gas phase, 298.15 K, machine-learned potential, ±2 kJ/mol):

c1ccc(Cc2cnc(C3CC3)cn2)cc1:

bond	radicals formed	bond dissociation enthalpy (kJ/mol)
C-H	[CH](c1ccccc1)c1cnc(C2CC2)cn1 + [H]	338
C-C	[CH2]c1ccccc1 + [c]1cnc(C2CC2)cn1	368
C-C	[c]1ccccc1 + [CH2]c1cnc(C2CC2)cn1	380
C-H	c1ccc(Cc2cnc([C]3CC3)cn2)cc1 + [H]	421
C-H	[c]1nc(C2CC2)cnc1Cc1ccccc1 + [H]	446
C-H	[c]1nc(Cc2ccccc2)cnc1C1CC1 + [H]	447
C-H	[CH]1CC1c1cnc(Cc2ccccc2)cn1 + [H]	456
C-C	[c]1cnc(Cc2ccccc2)cn1 + [CH]1CC1	466
C-H	[c]1cccc(Cc2cnc(C3CC3)cn2)c1 + [H]	471
C-H	[c]1ccccc1Cc1cnc(C2CC2)cn1 + [H]	471
C-H	[c]1ccc(Cc2cnc(C3CC3)cn2)cc1 + [H]	472

OB(O)C(=CC1CCC1)C1CC1:

bond	radicals formed	bond dissociation enthalpy (kJ/mol)
C-H	OB(O)C(=C[C]1CCC1)C1CC1 + [H]	350
C-H	OB(O)C(=CC1CCC1)[C]1CC1 + [H]	391
C-H	OB(O)C(=CC1C[CH]C1)C1CC1 + [H]	419
C-C	[CH]=C(B(O)O)C1CC1 + [CH]1CCC1	421
C-H	OB(O)C(=CC1[CH]CC1)C1CC1 + [H]	421
C-C	OB(O)[C]=CC1CCC1 + [CH]1CC1	430
C-H	OB(O)C(=[C]C1CCC1)C1CC1 + [H]	443
C-H	OB(O)C(=CC1CCC1)C1[CH]C1 + [H]	451
C-B	O[B]O + [C](=CC1CCC1)C1CC1	466
O-H	[O]B(O)C(=CC1CCC1)C1CC1 + [H]	480
B-O	[OH] + O[B]C(=CC1CCC1)C1CC1	622